Heats of reaction, computed (isolated molecules, 298.15 K, ±3 kJ/mol)

reaction,type,reaction enthalpy (kJ/mol),Gibbs energy of reaction (kJ/mol),log10 K
CC(=O)OCNS(=O)(=O)C[N+](=O)[O-] + 3 [H][H] = CC(=O)OCNS(=O)(=O)CN + 2 O,reduction of the nitro group with hydrogen,-474.8,-461.5,80.8
CC(=O)OCNS(=O)(=O)C[N+](=O)[O-] + O = CC(=O)O + O=[N+]([O-])CS(=O)(=O)NCO,hydrolysis of the C(=O)-O bond,9.8,3.0,-0.5
CS(=O)(=O)COCOCC(F)F + ClCl = CS(=O)(=O)COCOCC(F)(F)Cl + Cl,chlorination of a saturated carbon,-127.0,-122.2,21.4
CS(=O)(=O)COCOCC(F)F + C = CC(F)F + COCOCS(C)(=O)=O,exchange of groups with methane,-0.7,-12.2,2.1
COCc1cncs1 + ClCl = COC(Cl)c1cncs1 + Cl,chlorination of a saturated carbon,-133.5,-130.7,22.9
COCc1cncs1 + ClCl = COCc1scnc1Cl + Cl,chlorination of the aromatic ring,-118.2,-115.4,20.2